Bond strengths (calculated, gas phase, 298.15 K, some bonds left out, from a machine-learned potential, ±2 kJ/mol):

CSCC(O)=CC(F)F

bond,radicals formed,bond dissociation enthalpy (kJ/mol)
C-S,[CH3] + OC(=CC(F)F)C[S],318
C-S,C[S] + [CH2]C(O)=CC(F)F,266
C-C,[CH2]SC + O[C]=CC(F)F,406
C-O,CSC[C]=CC(F)F + [OH],471
C-C,[CH]=C(O)CSC + F[CH]F,457
C-F,CSCC(O)=C[CH]F + [F],444
C-H,[CH2]SCC(O)=CC(F)F + [H],400
C-H,CS[CH]C(O)=CC(F)F + [H],358
O-H,CSCC([O])=CC(F)F + [H],366
C-H,CSCC(O)=[C]C(F)F + [H],486
C-H,CSCC(O)=C[C](F)F + [H],392

C[Si](C)(C)C=C(O)CC(F)F

bond,radicals formed,bond dissociation enthalpy (kJ/mol)
C-Si,[CH3] + C[Si](C)C=C(O)CC(F)F,381
C-Si,C[Si](C)C + [CH]=C(O)CC(F)F,441
C-O,C[Si](C)(C)C=[C]CC(F)F + [OH],454
C-C,[CH2]C(O)=C[Si](C)(C)C + F[CH]F,344
C-F,C[Si](C)(C)C=C(O)C[CH]F + [F],507
C-H,[CH2][Si](C)(C)C=C(O)CC(F)F + [H],422
C-H,C[Si](C)(C)[C]=C(O)CC(F)F + [H],434
O-H,C[Si](C)(C)C=C([O])CC(F)F + [H],351
C-H,C[Si](C)(C)C=C(O)[CH]C(F)F + [H],376
C-H,C[Si](C)(C)C=C(O)C[C](F)F + [H],429

C[Si](C)(C)C=C(O)Cc1ccccc1

bond,radicals formed,bond dissociation enthalpy (kJ/mol)
C-Si,[CH3] + C[Si](C)C=C(O)Cc1ccccc1,382
C-Si,C[Si](C)C + [CH]=C(O)Cc1ccccc1,443
C-O,C[Si](C)(C)C=[C]Cc1ccccc1 + [OH],454
C-C,[CH2]C(O)=C[Si](C)(C)C + [c]1ccccc1,378
C-H,[CH2][Si](C)(C)C=C(O)Cc1ccccc1 + [H],425
C-H,C[Si](C)(C)[C]=C(O)Cc1ccccc1 + [H],437
O-H,C[Si](C)(C)C=C([O])Cc1ccccc1 + [H],350
C-H,C[Si](C)(C)C=C(O)[CH]c1ccccc1 + [H],344
C-H,C[Si](C)(C)C=C(O)Cc1[c]cccc1 + [H],472
C-H,C[Si](C)(C)C=C(O)Cc1c[c]ccc1 + [H],472
C-H,C[Si](C)(C)C=C(O)Cc1cc[c]cc1 + [H],474